Relaxed molecules, computed positions (Å). Atoms in the order of the SMILES, hydrogens last

# O=C(CCF)/N=C/C1CC1

Bonds of each atom but hydrogen, with their lengths:
O1: C2 1.209
C2: O1 1.209, C3 1.511, N6 1.412
C3: C2 1.511, C4 1.504, H11 1.090, H12 1.092
C4: C3 1.504, F5 1.389, H13 1.088, H14 1.088
F5: C4 1.389
N6: C2 1.412, C7 1.276
C7: N6 1.276, C8 1.459, H15 1.095
C8: C7 1.459, C9 1.515, C10 1.514, H16 1.079
C9: C8 1.515, C10 1.489, H17 1.078, H18 1.079
C10: C8 1.514, C9 1.489, H19 1.080, H20 1.078

Double bonds: O1=C2, N6=C7

N6=C7 E: C2 and C8 on opposite sides

Positions:
O1 -0.553 0.024 -2.140
C2 -1.009 -0.342 -1.082
C3 -2.492 -0.448 -0.813
C4 -3.302 0.472 -1.685
F5 -3.092 1.784 -1.280
N6 -0.215 -0.807 -0.011
C7 0.840 -0.131 0.228
C8 1.797 -0.515 1.260
C9 3.259 -0.222 0.990
C10 2.522 0.592 1.995
H11 -2.689 -0.258 0.242
H12 -2.776 -1.485 -1.004
H13 -4.366 0.267 -1.591
H14 -2.996 0.396 -2.726
H15 1.066 0.774 -0.345
H16 1.554 -1.413 1.807
H17 3.966 -0.956 1.340
H18 3.502 0.235 0.043
H19 2.263 1.607 1.734
H20 2.722 0.424 3.041

# N[C@@](O)(Br)CBr

Bonds of each atom but hydrogen, with their lengths:
N1: C2 1.407, H7 1.010, H8 1.009
C2: N1 1.407, O3 1.363, Br4 2.062, C5 1.523
O3: C2 1.363, H9 0.965
Br4: C2 2.062
C5: C2 1.523, Br6 1.931, H10 1.086, H11 1.085
Br6: C5 1.931

Positions:
N1 -1.449 0.474 -0.127
C2 -0.223 -0.211 -0.205
O3 -0.443 -1.501 0.176
Br4 0.488 -0.220 -2.140
C5 0.826 0.515 0.626
Br6 2.474 -0.483 0.754
H7 -2.183 -0.084 -0.540
H8 -1.407 1.368 -0.594
H9 0.408 -1.954 0.210
H10 0.441 0.611 1.637
H11 1.064 1.484 0.201

# O=C(Cl)Cc1ccc(Cl)cc1

Bonds of each atom but hydrogen, with their lengths:
O1: C2 1.184
C2: O1 1.184, Cl3 1.786, C4 1.509
Cl3: C2 1.786
C4: C2 1.509, C5 1.508, H12 1.089, H13 1.089
C5: C4 1.508, C6 1.392, C11 1.394
C6: C5 1.392, C7 1.390, H14 1.082
C7: C6 1.390, C8 1.388, H15 1.080
C8: C7 1.388, Cl9 1.729, C10 1.389
Cl9: C8 1.729
C10: C8 1.389, C11 1.388, H16 1.079
C11: C5 1.394, C10 1.388, H17 1.082

Double bond: O1=C2
Aromatic bonds: C5:C6, C5:C11, C6:C7, C7:C8, C8:C10, C10:C11

Positions:
O1 3.033 -0.185 1.742
C2 2.082 0.508 1.610
Cl3 1.062 0.937 3.012
C4 1.562 1.093 0.320
C5 0.329 0.353 -0.133
C6 -0.939 0.900 0.040
C7 -2.074 0.204 -0.358
C8 -1.930 -1.053 -0.928
Cl9 -3.337 -1.925 -1.429
C10 -0.675 -1.621 -1.107
C11 0.449 -0.912 -0.706
H12 1.337 2.146 0.480
H13 2.363 0.998 -0.411
H14 -1.045 1.877 0.492
H15 -3.059 0.628 -0.230
H16 -0.586 -2.599 -1.553
H17 1.430 -1.349 -0.840